Computed geometry and vibrations (gas phase, Å, at the energy minimum)

O=C(CC(=O)C1CCC1)C1CCC1, C11H16O2:

Frequencies (harmonic, cm-1): 27, 28, 39, 53, 110, 126, 132, 142, 197, 278, 291, 346, 409, 524, 566, 596, 609, 644, 742, 754, 785, 792, 824, 889, 896, 932, 936, 941, 943, 948, 966, 970, 1007, 1034, 1039, 1056, 1105, 1125, 1145, 1168, 1209, 1210, 1231, 1233, 1249, 1254, 1256, 1257, 1262, 1263, 1280, 1282, 1283, 1284, 1391, 1396, 1474, 1486, 1486, 1493, 1493, 1519, 1519, 1748, 1772, 3060, 3060, 3065, 3066, 3072, 3073, 3073, 3079, 3080, 3123, 3123, 3132, 3133, 3144, 3144, 3146
Zero-point energy: 658 kJ/mol
Entropy at 298.15 K (vibrations below 60 cm^-1 counted as 60): 478.8 J/(mol K)
Rotational constants (GHz): 2.110, 0.358, 0.346

29
O=C(CC(=O)C1CCC1)C1CCC1 C11H16O2
O -1.466 -1.408 0.181
C -0.602 -0.947 -0.533
C 0.809 -0.718 -0.009
C 0.867 0.705 0.529
O 1.199 1.628 -0.183
C 0.477 0.870 1.965
C 1.510 0.363 3.013
C 1.157 1.600 3.868
C 0.568 2.264 2.605
C -0.833 -0.553 -1.959
C -0.251 -1.518 -3.034
C -1.527 -1.261 -3.865
C -2.223 -0.766 -2.578
H 1.536 -0.811 -0.814
H 1.003 -1.436 0.785
H -0.488 0.386 2.129
H 2.525 0.426 2.621
H 1.348 -0.623 3.442
H 1.975 2.108 4.372
H 0.380 1.365 4.593
H 1.305 2.867 2.076
H -0.353 2.832 2.707
H -0.446 0.456 -2.117
H -0.220 -2.541 -2.660
H 0.711 -1.261 -3.472
H -1.374 -0.447 -4.571
H -1.965 -2.108 -4.385
H -2.879 0.098 -2.650
H -2.741 -1.569 -2.058

O=C(O)[C@H]1C[C@H](C(F)(F)F)C(=O)O1, C6H5F3O4:

Frequencies (harmonic, cm-1): 45, 58, 64, 86, 141, 174, 265, 307, 325, 355, 405, 476, 518, 566, 592, 605, 625, 676, 725, 777, 796, 828, 860, 934, 993, 1020, 1071, 1116, 1145, 1170, 1198, 1204, 1232, 1291, 1296, 1304, 1328, 1360, 1415, 1442, 1505, 1834, 1880, 3086, 3098, 3142, 3152, 3765
Zero-point energy: 313 kJ/mol
Entropy at 298.15 K (vibrations below 60 cm^-1 counted as 60): 447.2 J/(mol K)
Rotational constants (GHz): 1.496, 0.528, 0.469

18
O=C(O)[C@H]1C[C@H](C(F)(F)F)C(=O)O1 C6H5F3O4
O -0.798 2.422 -0.293
C 0.032 2.129 0.521
O 0.212 2.769 1.687
C 0.962 0.936 0.403
C 0.226 -0.337 0.840
C -0.461 -0.740 -0.458
C -0.686 -2.225 -0.590
F -1.385 -2.677 0.463
F -1.367 -2.534 -1.685
F 0.468 -2.899 -0.614
C 0.472 -0.189 -1.534
O 0.530 -0.478 -2.684
O 1.295 0.734 -0.962
H -0.445 3.476 1.726
H 1.878 1.117 0.957
H -0.459 -0.168 1.666
H 0.955 -1.091 1.132
H -1.426 -0.246 -0.576

CSc1cocc1OC(C)=O, C7H8O3S:

Frequencies (harmonic, cm-1): 45, 54, 71, 97, 110, 148, 174, 222, 285, 348, 385, 411, 512, 596, 601, 610, 665, 727, 772, 774, 817, 889, 929, 978, 997, 1031, 1071, 1071, 1122, 1188, 1244, 1268, 1296, 1352, 1397, 1413, 1474, 1480, 1488, 1493, 1564, 1624, 1819, 3052, 3068, 3143, 3150, 3150, 3185, 3290, 3340
Zero-point energy: 371 kJ/mol
Entropy at 298.15 K (vibrations below 60 cm^-1 counted as 60): 451.4 J/(mol K)
Rotational constants (GHz): 1.316, 0.765, 0.513

19
CSc1cocc1OC(C)=O C7H8O3S
C -0.085 1.645 2.253
S 1.536 0.926 1.906
C 1.045 -0.597 1.212
C 1.297 -1.835 1.708
O 0.843 -2.795 0.872
C 0.265 -2.174 -0.198
C 0.371 -0.830 -0.035
O -0.036 0.229 -0.804
C -0.658 -0.008 -1.989
C -0.981 1.286 -2.668
O -0.893 -1.107 -2.405
H -0.651 1.764 1.334
H -0.633 1.026 2.959
H 0.098 2.622 2.693
H 1.787 -2.164 2.605
H -0.155 -2.803 -0.955
H -1.529 1.937 -1.991
H -0.056 1.792 -2.938
H -1.567 1.085 -3.557

C=Cc1c(Cc2ncn[nH]2)cc(S(N)(=O)=O)cc1NC(C)=O, C13H15N5O3S:

Frequencies (harmonic, cm-1): 12, 19, 27, 33, 50, 52, 72, 75, 95, 114, 135, 164, 175, 210, 237, 254, 261, 273, 304, 309, 336, 347, 374, 414, 467, 481, 510, 533, 554, 555, 571, 582, 597, 630, 636, 648, 664, 681, 695, 704, 756, 774, 813, 876, 905, 910, 926, 939, 943, 953, 965, 977, 1012, 1036, 1044, 1047, 1057, 1078, 1089, 1124, 1128, 1181, 1188, 1203, 1217, 1255, 1270, 1295, 1304, 1314, 1328, 1340, 1343, 1406, 1414, 1438, 1442, 1465, 1473, 1481, 1485, 1498, 1508, 1565, 1588, 1589, 1619, 1645, 1675, 1766, 3054, 3061, 3121, 3130, 3144, 3154, 3163, 3198, 3242, 3252, 3274, 3544, 3616, 3654, 3662
Zero-point energy: 746 kJ/mol
Entropy at 298.15 K (vibrations below 60 cm^-1 counted as 60): 644.9 J/(mol K)
Rotational constants (GHz): 0.287, 0.202, 0.134

37
C=Cc1c(Cc2ncn[nH]2)cc(S(N)(=O)=O)cc1NC(C)=O C13H15N5O3S
C 2.718 -1.682 -0.122
C 1.604 -1.367 0.547
C 0.677 -0.270 0.186
C 0.321 0.660 1.174
C 0.842 0.513 2.584
C 0.128 -0.566 3.332
N 0.681 -1.502 4.082
C -0.396 -2.210 4.524
N -1.566 -1.782 4.094
N -1.208 -0.724 3.330
C -0.542 1.707 0.874
C -1.073 1.801 -0.405
S -2.190 3.116 -0.774
N -1.251 4.213 -1.551
O -3.141 2.622 -1.715
O -2.581 3.697 0.470
C -0.770 0.882 -1.395
C 0.119 -0.154 -1.104
N 0.432 -1.135 -2.052
C 0.224 -1.100 -3.410
C 0.657 -2.358 -4.123
O -0.279 -0.164 -3.996
H 3.361 -2.477 0.227
H 3.027 -1.139 -1.006
H 1.375 -1.914 1.455
H 1.901 0.263 2.597
H 0.722 1.459 3.112
H -0.312 -3.063 5.174
H -1.905 -0.198 2.832
H -0.811 2.439 1.623
H -1.526 4.329 -2.515
H -1.188 5.080 -1.039
H -1.214 0.953 -2.374
H 0.931 -1.931 -1.693
H 1.414 -2.918 -3.578
H 1.035 -2.084 -5.103
H -0.215 -2.996 -4.261

O=c1ccn([C@H]2CO2)cc1, C7H7NO2:

Frequencies (harmonic, cm-1): 40, 71, 168, 192, 347, 416, 435, 448, 506, 548, 646, 715, 747, 799, 819, 857, 860, 931, 966, 972, 1020, 1029, 1095, 1120, 1170, 1173, 1199, 1249, 1266, 1326, 1374, 1426, 1450, 1496, 1529, 1598, 1672, 1713, 3125, 3148, 3206, 3207, 3225, 3226, 3227
Zero-point energy: 345 kJ/mol
Entropy at 298.15 K (vibrations below 60 cm^-1 counted as 60): 379.6 J/(mol K)
Rotational constants (GHz): 4.252, 0.807, 0.705

17
O=c1ccn([C@H]2CO2)cc1 C7H7NO2
O -1.989 3.045 -0.989
C -1.324 2.045 -0.734
C -1.484 0.778 -1.443
C -0.735 -0.302 -1.137
N 0.207 -0.273 -0.138
C 1.029 -1.420 0.077
C 1.220 -1.925 1.431
O 0.356 -2.587 0.500
C 0.412 0.891 0.558
C -0.300 2.011 0.304
H -2.227 0.718 -2.223
H -0.841 -1.254 -1.636
H 1.779 -1.593 -0.686
H 2.128 -2.458 1.676
H 0.707 -1.430 2.245
H 1.179 0.845 1.316
H -0.118 2.908 0.876

COC/C=C\CCN, C6H13NO:

Frequencies (harmonic, cm-1): 54, 89, 102, 148, 199, 234, 259, 310, 352, 393, 448, 559, 575, 745, 838, 889, 904, 963, 988, 1007, 1018, 1054, 1120, 1140, 1158, 1173, 1188, 1222, 1235, 1268, 1294, 1339, 1353, 1393, 1424, 1452, 1480, 1495, 1500, 1514, 1519, 1525, 1672, 1714, 2974, 2989, 2997, 3051, 3054, 3059, 3074, 3105, 3139, 3142, 3171, 3483, 3577
Zero-point energy: 497 kJ/mol
Entropy at 298.15 K (vibrations below 60 cm^-1 counted as 60): 401.4 J/(mol K)
Rotational constants (GHz): 2.931, 1.337, 1.011

21
COC/C=C\CCN C6H13NO
C -2.458 0.943 -1.266
O -1.725 -0.220 -0.950
C -0.404 -0.145 -1.468
C 0.339 -1.344 -0.981
C 1.334 -1.330 -0.091
C 1.918 -0.129 0.597
C 1.210 0.172 1.916
N -0.128 0.700 1.660
H -3.461 0.811 -0.871
H -1.999 1.825 -0.810
H -2.515 1.091 -2.349
H 0.067 0.781 -1.130
H -0.446 -0.131 -2.564
H -0.008 -2.298 -1.361
H 1.748 -2.288 0.207
H 2.973 -0.317 0.799
H 1.859 0.760 -0.030
H 1.775 0.936 2.451
H 1.214 -0.732 2.538
H -0.696 0.017 1.170
H -0.597 0.898 2.533